## Reaction enthalpies from bond strengths, computed (gas phase, 298.15 K, bond dissociation enthalpies in kcal/mol, ±0.5 kcal/mol)

C#CCC(C)C(C)C + bromine, BrBr → bromoacetylene, C#CBr + CC(C)C(C)CBr
Broken: C-C in C#CCC(C)C(C)C 125.5, Br-Br in bromine, BrBr 46.0
Formed: C-Br in bromoacetylene, C#CBr 95.3, C-Br in CC(C)C(C)CBr 71.8
ΔH = 171.5 - 167.1 = 4.4 kcal/mol